**Enthalpies of isomers of C4H5F3 (calculated, gas phase, 298.15 K, ±0.7 kJ/mol)**

| isomer | ΔH relative to the lowest isomer listed (kJ/mol) |
| --- | --- |
| C/C(F)=C/C(F)F | 0 |
| C/C(F)=C\C(F)F | 4 |